Geometry and vibrations (calculated, gas phase, Å, at the energy minimum)

CS/C(C)=C/Cl, C4H7ClS

13
CS/C(C)=C/Cl C4H7ClS
C 1.706 1.027 0.676
S 0.075 0.759 1.400
C -0.657 -0.306 0.197
C -0.655 0.116 -1.237
C -1.250 -1.402 0.679
Cl -2.181 -2.489 -0.290
H 1.637 1.547 -0.275
H 2.235 0.085 0.555
H 2.247 1.655 1.380
H -1.301 -0.526 -1.829
H 0.351 0.064 -1.653
H -0.996 1.147 -1.323
H -1.210 -1.678 1.721

Harmonic vibrations (cm^-1): 51, 91, 147, 193, 245, 274, 309, 400, 468, 716, 741, 816, 825, 973, 984, 1010, 1061, 1133, 1309, 1355, 1414, 1474, 1487, 1491, 1499, 1648, 3045, 3052, 3110, 3147, 3148, 3150, 3228
Zero-point energy: 263 kJ/mol
Entropy at 298.15 K (vibrations below 60 cm^-1 counted as 60): 375.0 J/(mol K)
Rotational constants (GHz): 5.687, 1.084, 0.977

CS/C(C)=C\Cl, C4H7ClS

13
CS/C(C)=C\Cl C4H7ClS
C 0.486 2.056 -0.386
S -0.922 1.150 0.293
C -0.406 -0.528 0.090
C -0.299 -1.331 1.354
C -0.153 -1.098 -1.091
Cl -0.316 -0.320 -2.617
H 1.401 1.770 0.127
H 0.584 1.896 -1.455
H 0.279 3.106 -0.192
H -0.081 -2.376 1.140
H 0.483 -0.925 1.995
H -1.234 -1.278 1.911
H 0.178 -2.123 -1.168

Harmonic vibrations (cm^-1): 42, 151, 170, 195, 219, 255, 314, 472, 490, 624, 730, 806, 858, 978, 994, 1041, 1063, 1135, 1300, 1356, 1417, 1471, 1481, 1491, 1495, 1643, 3036, 3056, 3108, 3123, 3148, 3161, 3204
Zero-point energy: 263 kJ/mol
Entropy at 298.15 K (vibrations below 60 cm^-1 counted as 60): 369.7 J/(mol K)
Rotational constants (GHz): 2.801, 1.852, 1.249

CS/C(C)=C\N, C4H9NS

15
CS/C(C)=C\N C4H9NS
C 1.201 -0.077 1.797
S 0.254 1.222 0.962
C -0.603 0.244 -0.236
C -1.986 -0.227 0.101
C 0.008 -0.067 -1.391
N 1.316 0.244 -1.725
H 1.777 0.402 2.586
H 1.875 -0.564 1.096
H 0.529 -0.809 2.238
H -1.981 -0.851 0.997
H -2.404 -0.813 -0.719
H -2.650 0.614 0.298
H -0.517 -0.673 -2.120
H 1.699 0.999 -1.173
H 1.483 0.356 -2.710

Harmonic vibrations (cm^-1): 29, 163, 172, 198, 249, 285, 323, 397, 500, 566, 628, 689, 724, 900, 976, 987, 992, 1070, 1097, 1184, 1278, 1347, 1358, 1420, 1474, 1481, 1491, 1504, 1629, 1712, 3022, 3045, 3087, 3107, 3138, 3144, 3167, 3526, 3660
Zero-point energy: 333 kJ/mol
Entropy at 298.15 K (vibrations below 60 cm^-1 counted as 60): 365.4 J/(mol K)
Rotational constants (GHz): 3.204, 2.553, 1.731

CS/C(C)=C/OC(F)(F)F, C5H7F3OS

17
CS/C(C)=C/OC(F)(F)F C5H7F3OS
C 1.483 1.406 -2.128
S -0.012 0.396 -2.167
C 0.056 -0.345 -0.569
C 1.178 -1.274 -0.228
C -0.977 -0.093 0.233
O -1.094 -0.766 1.444
C -1.928 -0.202 2.338
F -3.180 -0.124 1.885
F -1.920 -0.946 3.426
F -1.555 1.036 2.664
H 1.445 2.111 -1.302
H 1.503 1.954 -3.067
H 2.378 0.793 -2.062
H 1.186 -2.118 -0.918
H 1.081 -1.646 0.789
H 2.137 -0.766 -0.321
H -1.780 0.583 -0.016

Harmonic vibrations (cm^-1): 21, 42, 60, 111, 130, 153, 194, 248, 281, 324, 391, 448, 473, 485, 624, 634, 666, 729, 779, 844, 911, 974, 987, 1004, 1064, 1142, 1167, 1212, 1271, 1318, 1353, 1373, 1420, 1474, 1487, 1494, 1498, 1712, 3046, 3051, 3111, 3145, 3146, 3149, 3227
Zero-point energy: 313 kJ/mol
Entropy at 298.15 K (vibrations below 60 cm^-1 counted as 60): 447.1 J/(mol K)
Rotational constants (GHz): 2.524, 0.494, 0.471

CS/C(C)=C/S(C)(=O)=O, C5H10O2S2

19
CS/C(C)=C/S(C)(=O)=O C5H10O2S2
C 0.621 1.541 -2.955
S 0.021 1.956 -1.307
C -0.044 0.392 -0.500
C 0.932 -0.657 -0.931
C -0.940 0.306 0.499
S -1.182 -1.032 1.603
C -0.215 -0.585 3.013
O -2.560 -0.986 1.991
O -0.629 -2.245 1.070
H 1.628 1.137 -2.930
H 0.632 2.484 -3.497
H -0.055 0.854 -3.456
H 0.897 -1.520 -0.277
H 0.698 -0.988 -1.942
H 1.938 -0.236 -0.947
H -1.628 1.118 0.698
H -0.554 0.377 3.384
H 0.833 -0.554 2.730
H -0.391 -1.362 3.755

Harmonic vibrations (cm^-1): 17, 57, 92, 154, 194, 200, 220, 253, 258, 305, 319, 360, 423, 478, 516, 535, 716, 750, 759, 788, 845, 972, 974, 975, 983, 1005, 1062, 1135, 1175, 1314, 1351, 1361, 1373, 1418, 1460, 1462, 1473, 1485, 1493, 1505, 1634, 3048, 3057, 3058, 3110, 3151, 3157, 3164, 3173, 3179, 3182
Zero-point energy: 390 kJ/mol
Entropy at 298.15 K (vibrations below 60 cm^-1 counted as 60): 439.3 J/(mol K)
Rotational constants (GHz): 2.709, 0.595, 0.557

CS/C(C)=C\S(C)(=O)=O, C5H10O2S2

19
CS/C(C)=C\S(C)(=O)=O C5H10O2S2
C 0.133 -0.023 2.790
S 0.883 0.401 1.204
C -0.521 0.570 0.165
C -1.856 0.838 0.798
C -0.419 0.519 -1.174
S 1.058 0.225 -2.066
C 1.355 -1.502 -1.845
O 2.138 0.929 -1.435
O 0.756 0.449 -3.449
H -0.419 -0.957 2.738
H -0.500 0.773 3.170
H 0.976 -0.151 3.465
H -2.168 0.006 1.428
H -1.809 1.729 1.422
H -2.607 0.987 0.027
H -1.279 0.684 -1.808
H 0.535 -2.060 -2.287
H 2.288 -1.714 -2.362
H 1.455 -1.704 -0.781

Harmonic vibrations (cm^-1): 51, 91, 126, 131, 207, 222, 231, 246, 275, 314, 329, 348, 449, 477, 526, 554, 634, 734, 744, 771, 868, 971, 976, 980, 989, 1031, 1056, 1134, 1170, 1288, 1348, 1361, 1374, 1414, 1459, 1464, 1475, 1482, 1496, 1501, 1620, 3046, 3057, 3057, 3118, 3140, 3150, 3156, 3162, 3176, 3199
Zero-point energy: 390 kJ/mol
Entropy at 298.15 K (vibrations below 60 cm^-1 counted as 60): 431.4 J/(mol K)
Rotational constants (GHz): 2.301, 0.759, 0.665